Calculated dissociation curves (isolated molecules, molecules kept rigid in the shapes that they have in contact, zero with the same shapes far apart, from a machine-learned potential, ±0.1 kcal/mol)

C=NC(=O)CC and c1cc[nH]c1, O···H

distance (Å): interaction energy (kcal/mol)
1.58: -2.4
1.78: -5.9
1.98: -6.6
2.18: -6.2
2.38: -5.4
2.68: -4.2
2.98: -3.1
3.48: -2.0
3.98: -1.3
4.98: -0.6
5.98: -0.3
7.98: -0.1

SCCl and Cl, S···Cl

3.27: -1.5
3.47: -3.4
3.67: -3.8
3.87: -3.6
4.07: -3.1
4.37: -2.2
4.67: -1.6
5.17: -0.8
5.67: -0.4
6.67: -0.1
7.67: 0.0
9.67: 0.0

N#C/C=C/C#N and CC(=O)O, N···H

1.58: -4.5
1.78: -8.9
1.98: -9.9
2.18: -9.4
2.38: -8.3
2.68: -6.5
2.98: -4.9
3.48: -3.1
3.98: -2.1
4.98: -1.0
5.98: -0.5
7.98: -0.2

C/N=C/S and C#N, N···H

1.68: -2.8
1.88: -5.5
2.08: -6.1
2.28: -5.8
2.48: -5.1
2.78: -3.9
3.08: -2.9
3.58: -1.8
4.08: -1.1
5.08: -0.5
6.08: -0.3
8.08: -0.1

C=CN and CCO, N···O

2.61: -2.5
2.81: -5.1
3.01: -5.6
3.21: -5.3
3.41: -4.7
3.71: -3.6
4.01: -2.7
4.51: -1.6
5.01: -1.0
6.01: -0.4
7.01: -0.2
9.01: -0.1

CP(C)C=C=O and NC=O, P···H

2.18: -3.2
2.38: -6.4
2.58: -7.2
2.78: -6.8
2.98: -5.9
3.28: -4.6
3.58: -3.4
4.08: -2.0
4.58: -1.3
5.58: -0.5
6.58: -0.2
8.58: -0.1